Computed electron affinities of radicals (gas phase, 298.15 K, machine-learned potential, ±0.6 kcal/mol)

radical	anion	electron affinity (kcal/mol)
COC(=O)C(O)C(=O)O[CH]C(N)=O	COC(=O)C(O)C(=O)O[CH-]C(N)=O	45.8
[CH2]C(=O)Oc1ccsc1	[CH2-]C(=O)Oc1ccsc1	49.7
O=C1NC(Cc2ccccc2)[C]1OC(F)(F)F	O=C1NC(Cc2ccccc2)[C-]1OC(F)(F)F	53.9
CC[N]C(=O)NCC(C)(C)C	CC[N-]C(=O)NCC(C)(C)C	55.2
COC1=N[N]C(C2CC2)=C1	COc1cc(C2CC2)[n-]n1	55.5
CCNC(=O)[N]CC(C)(C)C	CCNC(=O)[N-]CC(C)(C)C	56.2
COC(=O)[C](O)C(=O)OCC(N)=O	COC(=O)[C-](O)C(=O)OCC(N)=O	60.3
ClC1=N[N]C(Cc2ccccc2)=C1	Clc1cc(Cc2ccccc2)[n-]n1	74.5
O=C1[N]C(Cc2ccccc2)C1OC(F)(F)F	O=C1[N-]C(Cc2ccccc2)C1OC(F)(F)F	79.4
O=C[CH]C(=O)OC[N+](=O)[O-]	O=C[CH-]C(=O)OC[N+](=O)[O-]	79.5
COC(=O)C(O)C(=O)OCC([NH])=O	COC(=O)C(O)C(=O)OCC([NH-])=O	81.8
COC(=O)C([O])C(=O)OCC(N)=O	COC(=O)C([O-])C(=O)OCC(N)=O	82.2
O=C([N]c1ccc2ncnnc2c1)c1noc2cnccc12	O=C([N-]c1ccc2ncnnc2c1)c1noc2cnccc12	92.0